# Calculated geometry (gas phase, Å, at the energy minimum)

## CSCC(=O)Nc1cccc(Br)c1, C9H10BrNOS

23
CSCC(=O)Nc1cccc(Br)c1
C -1.18 3.24 -0.90
H -2.00 3.77 -0.43
H 1.50 2.83 -1.81
C 0.50 -1.96 -0.49
C 1.44 2.46 -0.79
H -0.82 -0.40 2.23
O 1.67 0.33 -1.81
H -1.45 2.19 -1.02
S 0.26 3.42 0.17
C 0.17 -0.92 0.39
H -0.98 3.68 -1.88
H 2.41 2.62 -0.32
C 1.21 0.95 -0.87
C -0.56 -1.20 1.55
C -0.94 -2.50 1.82
C -0.62 -3.55 0.97
H -0.92 -4.56 1.20
C 0.10 -3.25 -0.18
H 0.36 -4.05 -0.86
H 1.06 -1.74 -1.38
H 0.19 1.09 0.84
N 0.52 0.42 0.17
Br -1.91 -2.85 3.40

Rotational constants (GHz): 0.935, 0.214, 0.181

## CSCC(=O)Nc1cccc(Cl)c1, C9H10ClNOS

23
CSCC(=O)Nc1cccc(Cl)c1
C 1.10 -1.67 2.55
C 0.47 -0.04 0.90
C 0.04 1.45 -2.57
C -1.65 -0.63 -3.10
H 0.71 -0.43 -1.12
H -2.34 0.08 -3.54
C 0.99 -1.30 1.22
N 0.40 0.28 -0.46
H 1.31 -1.97 0.44
C -0.08 1.41 -1.05
C 0.18 0.41 3.24
C 0.06 0.82 1.92
H -1.84 -0.71 -2.03
Cl 1.75 -3.23 2.92
H 0.79 -1.15 4.60
O -0.55 2.36 -0.45
H -0.14 1.08 4.02
H 0.99 1.93 -2.81
H -0.76 2.08 -2.94
H -1.80 -1.60 -3.56
S 0.05 -0.13 -3.43
C 0.69 -0.83 3.57
H -0.34 1.79 1.67

Rotational constants (GHz): 1.095, 0.292, 0.243

## CSCC(=O)Nc1cccc(F)c1, C9H10FNOS

23
CSCC(=O)Nc1cccc(F)c1
H 3.51 1.88 -1.54
C -0.83 -0.04 0.60
H 0.04 -0.32 -3.53
H -2.54 -0.23 4.08
C -1.85 1.08 2.48
O 0.21 -2.06 -1.26
F -1.85 -2.48 3.04
C 0.84 -0.36 -2.79
C -1.03 -1.28 1.21
H -0.73 -2.19 0.73
C -2.06 -0.15 3.11
H 2.64 0.57 -0.72
H 3.64 0.22 -2.15
C -1.24 1.14 1.24
H 1.57 -1.10 -3.13
H -2.16 1.99 2.97
C -1.65 -1.29 2.45
H -0.05 1.05 -0.97
N -0.21 0.10 -0.65
C 2.98 0.94 -1.69
H -1.07 2.09 0.76
S 1.58 1.29 -2.77
C 0.26 -0.87 -1.48

Rotational constants (GHz): 1.506, 0.337, 0.296

## CSCC(=O)Nc1cccc(N)c1, C9H12N2OS

25
CSCC(=O)Nc1cccc(N)c1
C 0.42 2.32 -1.95
H -1.44 1.01 1.17
H -1.75 3.29 1.78
H 0.94 2.69 -2.82
N -0.25 -0.89 -0.33
H -1.23 4.57 0.85
C 2.18 -3.08 0.74
C -0.89 2.75 0.03
C 0.40 0.96 -1.68
S 0.86 -3.70 -0.32
H -1.43 -3.52 0.16
H 2.13 -2.00 0.84
O -1.31 -1.12 1.70
H 2.13 -3.54 1.72
C -0.92 1.38 0.30
C -0.27 0.49 -0.55
H 0.90 0.26 -2.34
C -0.22 3.22 -1.10
H 0.24 -1.45 -1.01
H -0.51 -3.49 1.65
N -1.59 3.63 0.85
H -0.21 4.28 -1.32
C -0.55 -3.11 0.63
H 3.12 -3.35 0.27
C -0.74 -1.59 0.73

Rotational constants (GHz): 1.506, 0.346, 0.301

## CSCC(=O)Nc1cccc(O)c1, C9H11NO2S

24
CSCC(=O)Nc1cccc(O)c1
C -2.15 -0.03 -2.16
H 2.00 -1.93 3.02
S -3.40 -0.64 -1.02
C 1.84 0.36 -0.08
C 1.96 -1.29 2.16
H -0.03 -1.90 1.63
O -0.05 1.08 -2.13
H 3.88 1.60 -0.37
C 0.81 -1.27 1.38
H -2.49 0.89 -2.64
C 0.75 -0.44 0.26
C -0.77 0.27 -1.59
H -1.18 -1.07 -0.15
H -4.33 0.60 0.76
H 1.78 1.00 -0.95
H -3.94 1.66 -0.60
O 4.06 1.09 0.43
H -2.65 1.09 0.49
C 3.05 -0.49 1.84
H -2.04 -0.79 -2.93
H 3.95 -0.50 2.43
N -0.44 -0.46 -0.49
C -3.59 0.83 0.00
C 2.98 0.33 0.72

Rotational constants (GHz): 1.511, 0.344, 0.300